**Reaction energies, computed (gas phase, 298.15 K, ±0.016 to 0.05 eV)**

| reaction | ΔH (eV) |
| --- | --- |
| C1COC2OCCC2C1 + ClCl (chlorine) → ClC1CC2CCCOC2O1 + Cl (hydrogen chloride) | -1.421 |
| C1COC2OCCC2C1 + ClCl (chlorine) → ClC12OCCCC1CCO2 + Cl (hydrogen chloride) | -1.502 |
| Cc1ccc(C=CC(=O)OCS(C)(=O)=O)cc1 + Br (hydrogen bromide) → Cc1ccc(C(Br)CC(=O)OCS(C)(=O)=O)cc1 | -0.540 |
| Cc1ccc(C=CC(=O)OCS(C)(=O)=O)cc1 + BrBr (bromine) → Cc1ccc(C(Br)C(Br)C(=O)OCS(C)(=O)=O)cc1 | -0.869 |
| Cc1ccc(C=CC(=O)OCS(C)(=O)=O)cc1 + ClCl (chlorine) → Cc1ccc(C=CC(=O)OC(Cl)S(C)(=O)=O)cc1 + Cl (hydrogen chloride) | -1.113 |
| Cc1ccc(C=CC(=O)OCS(C)(=O)=O)cc1 + O (water) → CS(=O)(=O)CO + Cc1ccc(C=CC(=O)O)cc1 | 0.012 |
| Cc1ccc(C=CC(=O)OCS(C)(=O)=O)cc1 + ClCl (chlorine) → Cc1ccc(C=CC(=O)OCS(=O)(=O)CCl)cc1 + Cl (hydrogen chloride) | -0.988 |
| Cc1ccc(C=CC(=O)OCS(C)(=O)=O)cc1 + O (water) → Cc1ccc(C(O)CC(=O)OCS(C)(=O)=O)cc1 | -0.346 |
| Cc1ccc(C=CC(=O)OCS(C)(=O)=O)cc1 + Br (hydrogen bromide) → Cc1ccc(CC(Br)C(=O)OCS(C)(=O)=O)cc1 | -0.504 |
| Cc1ccc(C=CC(=O)OCS(C)(=O)=O)cc1 + ClCl (chlorine) → Cc1ccc(C=CC(=O)OCS(C)(=O)=O)c(Cl)c1 + Cl (hydrogen chloride) | -1.221 |
| C#Cc1ccc2cccc(C(C)(C)C)c2c1 + ClCl (chlorine) → C#Cc1cc2c(C(C)(C)C)cccc2cc1Cl + Cl (hydrogen chloride) | -1.226 |
| C#Cc1ccc2cccc(C(C)(C)C)c2c1 + O[N+](=O)[O-] (nitric acid) → C#Cc1ccc2cccc(C(C)(C)C)c2c1[N+](=O)[O-] + O (water) | -0.562 |
| C#Cc1ccc2cccc(C(C)(C)C)c2c1 + ClCl (chlorine) → C#Cc1ccc2cccc(C(C)(C)C)c2c1Cl + Cl (hydrogen chloride) | -0.614 |
| C#Cc1ccc2cccc(C(C)(C)C)c2c1 + ClCl (chlorine) → C#Cc1ccc2cccc(C(C)(C)CCl)c2c1 + Cl (hydrogen chloride) | -1.221 |
| C#Cc1ccc2cccc(C(C)(C)C)c2c1 + O[N+](=O)[O-] (nitric acid) → C#Cc1cc([N+](=O)[O-])c2cccc(C(C)(C)C)c2c1 + O (water) | -1.109 |
| C#Cc1ccc2cccc(C(C)(C)C)c2c1 + C (methane) → C#Cc1ccc2cccc(C)c2c1 + CC(C)C (isobutane) | -0.096 |
| C#Cc1ccc2cccc(C(C)(C)C)c2c1 + [H][H] (hydrogen) → C=Cc1ccc2cccc(C(C)(C)C)c2c1 | -1.785 |
| CN(CS)C(=O)CCO + C (methane) → CCC(=O)N(C)CS + CO (methanol) | 0.361 |
| CN(CS)C(=O)CCO + O (water) → CNCS + O=C(O)CCO | 0.268 |
| CN(CS)C(=O)CCO + ClCl (chlorine) → CN(CS)C(=O)C(Cl)CO + Cl (hydrogen chloride) | -1.180 |
| CN(CS)C(=O)CCO + ClCl (chlorine) → CN(CS)C(=O)CC(O)Cl + Cl (hydrogen chloride) | -1.460 |
| CN(CS)C(=O)CCO → C=CC(=O)N(C)CS + O (water) | 0.526 |
| CN(CS)C(=O)CCO → CN(CS)C(=O)CC=O + [H][H] (hydrogen) | 0.922 |
| CN(CS)C(=O)CCO + C (methane) → CCCO (1-propanol) + CN(C=O)CS | 0.431 |
| CC(=O)c1nnccc1CSC1CCCNC1 + ClCl (chlorine) → CC(=O)c1nncc(Cl)c1CSC1CCCNC1 + Cl (hydrogen chloride) | -1.192 |
| CC(=O)c1nnccc1CSC1CCCNC1 + O[N+](=O)[O-] (nitric acid) → CC(=O)c1nncc([N+](=O)[O-])c1CSC1CCCNC1 + O (water) | -0.991 |
| CC(=O)c1nnccc1CSC1CCCNC1 + OO (hydrogen peroxide) → CC(=O)c1nnccc1CS(=O)C1CCCNC1 + O (water) | -2.247 |
| CC(=O)c1nnccc1CSC1CCCNC1 + ClCl (chlorine) → CC(=O)c1nnc(Cl)cc1CSC1CCCNC1 + Cl (hydrogen chloride) | -1.191 |
| CC(=O)c1nnccc1CSC1CCCNC1 + O[N+](=O)[O-] (nitric acid) → CC(=O)c1nnc([N+](=O)[O-])cc1CSC1CCCNC1 + O (water) | -1.037 |
| CC(=O)c1nnccc1CSC1CCCNC1 + CO (methanol) → COC(C)(O)c1nnccc1CSC1CCCNC1 | -0.323 |
| CC(=O)c1nnccc1CSC1CCCNC1 + C (methane) → CC (ethane) + O=Cc1nnccc1CSC1CCCNC1 | 0.436 |
| CC(=O)c1nnccc1CSC1CCCNC1 + C (methane) → CC=O (acetaldehyde) + Cc1nnccc1CSC1CCCNC1 | 0.389 |
| C#CC#N (cyanoacetylene) + [H][H] (hydrogen) → C=CC#N (acrylonitrile) | -1.933 |
| C#CC#N (cyanoacetylene) + C (methane) → C#CC (propyne) + C#N (hydrogen cyanide) | 0.152 |
| C#CC#N (cyanoacetylene) + O (water) → C#CC(N)=O (carbamoylacetylene) | -0.732 |
| C#CC#N (cyanoacetylene) + C (methane) → C#C (acetylene) + CC#N (acetonitrile) | 0.022 |